Calculated electron affinities of radicals (isolated molecules, 298.15 K, from a machine-learned potential, ±0.02 eV)

radical: anion | electron affinity (eV)
- O=Cc1cccc(O[CH]C(=O)O)c1: O=Cc1cccc(O[CH-]C(=O)O)c1 | 2.138
- O=C[CH]Oc1cccc([N+](=O)[O-])c1: O=C[CH-]Oc1cccc([N+](=O)[O-])c1 | 2.405
- [O]C(=O)COc1cccc(C=O)c1: O=Cc1cccc(OCC(=O)[O-])c1 | 4.080